## Reaction enthalpies from bond strengths (computed, gas phase, 298.15 K, bond dissociation enthalpies in kcal/mol, ±0.6 kcal/mol)

C=Cc1cccc(C=CCC(=O)OC)c1 + hydrogen sulfide, S → C=CS + COC(=O)CC=Cc1ccccc1
Broken: C-C in C=Cc1cccc(C=CCC(=O)OC)c1 115.8, S-H in hydrogen sulfide, S 90.9
Formed: C-S in C=CS 86.2, C-H in COC(=O)CC=Cc1ccccc1 112.6
ΔH = 206.7 - 198.8 = 7.9 kcal/mol

CC(C)(C)CC(N)O + hydrogen bromide, Br → NBr + CC(C)(C)CCO
Broken: N-C in CC(C)(C)CC(N)O 86.8, Br-H in hydrogen bromide, Br 87.2
Formed: N-Br in NBr 52.1, C-H in CC(C)(C)CCO 93.8
ΔH = 174.0 - 145.9 = 28.1 kcal/mol